A distorted molecule: computed positions (Å) and forces (eV/Å, ±0.009); atoms in the order of the SMILES, hydrogens last

**N#CCCC(=O)/C=C(/O)c1ccccc1**

Energy above the relaxed shape: 6.426 eV

atom x y z Fx Fy Fz
N1 5.598 -2.527 -1.202 8.251 -5.007 -3.808
C2 4.748 -1.974 -0.816 -9.313 5.030 4.492
C3 3.479 -1.394 -0.233 8.452 -3.625 10.372
C4 2.634 -1.034 -1.114 -11.847 2.496 -11.631
C5 1.181 -0.313 -0.590 3.855 -4.359 3.788
O6 1.067 -0.439 0.649 -0.354 1.242 -1.612
C7 0.200 -0.078 -1.532 -4.375 0.527 -3.004
C8 -1.168 0.222 -1.285 4.954 0.590 -2.193
O9 -1.982 0.513 -2.319 6.029 -3.680 -2.440
C10 -1.613 0.583 -0.004 6.760 4.450 0.427
C11 -0.982 1.536 0.879 -0.853 1.063 -0.031
C12 -1.792 1.897 1.977 7.343 3.512 1.078
C13 -2.899 1.293 2.436 -2.136 1.475 4.380
C14 -3.491 0.394 1.670 1.536 -1.732 -3.013
C15 -2.650 0.081 0.432 -13.926 -6.041 2.731
H16 3.823 -0.537 0.447 -0.456 -0.924 -0.816
H17 3.051 -2.169 0.568 0.937 1.462 -1.740
H18 2.926 -0.353 -1.929 0.584 -0.224 0.350
H19 2.190 -2.054 -1.872 1.135 2.794 2.276
H20 0.393 -0.314 -2.599 0.246 0.433 0.838
H21 -2.692 0.880 -1.992 -6.064 2.954 2.545
H22 -0.018 2.073 0.630 -1.419 -0.836 0.430
H23 -1.183 2.668 2.732 -1.955 -1.877 -2.008
H24 -3.264 1.638 3.504 0.382 -0.820 -2.420
H25 -4.437 -0.059 1.946 0.315 -0.340 -0.520
H26 -3.317 -0.645 -0.279 1.920 1.438 1.529